**Heats of reaction (computed, gas phase, 298.15 K, ±0.7 kcal/mol)**

reaction: type; heat of reaction (kcal/mol); ΔG (kcal/mol)
CC#Cc1cc(C(=O)OC)n[nH]1 + water (O) → CC#Cc1cc(C(=O)O)n[nH]1 + methanol (CO): hydrolysis of the C(=O)-O bond; 4.2; 3.1
CC#Cc1cc(C(=O)OC)n[nH]1 + chlorine (ClCl) → CC#Cc1cc(C(=O)OCCl)n[nH]1 + hydrogen chloride (Cl): chlorination of a saturated carbon; -28.2; -27.3
CC#Cc1cc(C(=O)OC)n[nH]1 + hydrogen ([H][H]) → CC=Cc1cc(C(=O)OC)n[nH]1: hydrogenation of the C#C bond to C=C; -39.8; -30.3
CC#Cc1cc(C(=O)OC)n[nH]1 + chlorine (ClCl) → COC(=O)c1cc(C#CCCl)[nH]n1 + hydrogen chloride (Cl): chlorination of a saturated carbon; -23.2; -22.1
CC#Cc1cc(C(=O)OC)n[nH]1 + nitric acid (O[N+](=O)[O-]) → CC#Cc1[nH]nc(C(=O)OC)c1[N+](=O)[O-] + water (O): nitration of the aromatic ring with nitric acid; -20.7; -19.3
CC#Cc1cc(C(=O)OC)n[nH]1 + methane (C) → propyne (C#CC) + COC(=O)c1cc(C)[nH]n1: exchange of groups with methane; 6.4; 5.4
CC#Cc1cc(C(=O)OC)n[nH]1 + chlorine (ClCl) → CC#Cc1[nH]nc(C(=O)OC)c1Cl + hydrogen chloride (Cl): chlorination of the aromatic ring; -23.7; -23.1
CC#Cc1cc(C(=O)OC)n[nH]1 + methane (C) → C#Cc1cc(C(=O)OC)n[nH]1 + ethane (CC): exchange of groups with methane; 8.1; 8.3
CC#Cc1cc(C2CCC2)[nH]n1 + chlorine (ClCl) → CC#Cc1cc(C2CC(Cl)C2)[nH]n1 + hydrogen chloride (Cl): chlorination of a saturated carbon; -31.6; -30.8
CC#Cc1cc(C2CCC2)[nH]n1 + chlorine (ClCl) → ClCC#Cc1cc(C2CCC2)[nH]n1 + hydrogen chloride (Cl): chlorination of a saturated carbon; -24.2; -23.1
CC#Cc1cc(C2CCC2)[nH]n1 + nitric acid (O[N+](=O)[O-]) → CC#Cc1n[nH]c(C2CCC2)c1[N+](=O)[O-] + water (O): nitration of the aromatic ring with nitric acid; -28.1; -26.2
CC#Cc1cc(C2CCC2)[nH]n1 + hydrogen ([H][H]) → CC#Cc1cc(CCCC)[nH]n1: opening of the four-membered ring with hydrogen; -34.1; -26.8
CC#Cc1cc(C2CCC2)[nH]n1 + chlorine (ClCl) → CC#Cc1n[nH]c(C2CCC2)c1Cl + hydrogen chloride (Cl): chlorination of the aromatic ring; -26.8; -26.0
CC#Cc1cc(C2CCC2)[nH]n1 + hydrogen ([H][H]) → CC=Cc1cc(C2CCC2)[nH]n1: hydrogenation of the C#C bond to C=C; -41.1; -31.4
CC#Cc1cc(C2CCC2)[nH]n1 + hydrogen ([H][H]) → CC#Cc1cc(C(C)CC)[nH]n1: opening of the four-membered ring with hydrogen; -35.6; -28.1
CC#Cc1cc(CC)n[nH]1 + hydrogen ([H][H]) → CC=Cc1cc(CC)n[nH]1: hydrogenation of the C#C bond to C=C; -39.6; -30.1
CC#Cc1cc(CC)n[nH]1 + chlorine (ClCl) → CC#Cc1cc(CCCl)n[nH]1 + hydrogen chloride (Cl): chlorination of a saturated carbon; -28.9; -28.4
CC#Cc1cc(CC)n[nH]1 + nitric acid (O[N+](=O)[O-]) → CC#Cc1[nH]nc(CC)c1[N+](=O)[O-] + water (O): nitration of the aromatic ring with nitric acid; -27.9; -26.1
CC#Cc1cc(CC)n[nH]1 + chlorine (ClCl) → CCc1cc(C#CCCl)[nH]n1 + hydrogen chloride (Cl): chlorination of a saturated carbon; -23.6; -22.7
CC#Cc1cc(CC)n[nH]1 + chlorine (ClCl) → CC#Cc1[nH]nc(CC)c1Cl + hydrogen chloride (Cl): chlorination of the aromatic ring; -27.2; -26.8
CC#Cc1cc(Cl)[nH]n1 + chlorine (ClCl) → CC#Cc1n[nH]c(Cl)c1Cl + hydrogen chloride (Cl): chlorination of the aromatic ring; -25.1; -24.8
CC#Cc1cc(Cl)[nH]n1 + hydrogen ([H][H]) → CC=Cc1cc(Cl)[nH]n1: hydrogenation of the C#C bond to C=C; -41.6; -32.0
CC#Cc1cc(Cl)[nH]n1 + chlorine (ClCl) → ClCC#Cc1cc(Cl)[nH]n1 + hydrogen chloride (Cl): chlorination of a saturated carbon; -23.6; -22.7
CC#Cc1cc(Cl)[nH]n1 + nitric acid (O[N+](=O)[O-]) → CC#Cc1n[nH]c(Cl)c1[N+](=O)[O-] + water (O): nitration of the aromatic ring with nitric acid; -22.8; -21.4